## Reaction energies, calculated (gas phase, 298.15 K, ±0.5 to 1.1 kcal/mol)

reaction: heat of reaction (kcal/mol)
O=CCC(O)F + water, O → OC(O)CC(O)F: -9.9
O=CCC(O)F + hydrogen peroxide, OO → O=C(O)CC(O)F + water, O: -89.4
C(=CC1CC1c1ccco1)C1CCC1 + nitric acid, O[N+](=O)[O-] → O=[N+]([O-])c1ccoc1C1CC1C=CC1CCC1 + water, O: -29.2
C(=CC1CC1c1ccco1)C1CCC1 + hydrogen, [H][H] → CC(CC=CC1CCC1)c1ccco1: -35.0
FCC1CCC=CC1c1ccncc1 + nitric acid, O[N+](=O)[O-] → O=[N+]([O-])c1cc(C2C=CCCC2CF)ccn1 + water, O: -29.2
FCC1CCC=CC1c1ccncc1 + chlorine, ClCl → FC(Cl)C1CCC=CC1c1ccncc1 + hydrogen chloride, Cl: -31.5
N#CCNC(=O)OCF + chlorine, ClCl → N#CC(Cl)NC(=O)OCF + hydrogen chloride, Cl: -24.7
N#CCNC(=O)OCF + water, O → NC(=O)CNC(=O)OCF: -22.8
CN(C)CC(O)CC(F)(F)F → CN(C)C=CCC(F)(F)F + water, O: 6.7
CN(C)CC(O)CC(F)(F)F + methane, C → CC(F)(F)F + CC(O)CN(C)C: 0.3
N#Cc1cccc(C=CCc2ccccc2)c1 + 1,3-butadiene, C=CC=C → N#Cc1cccc(C2CC=CCC2Cc2ccccc2)c1: -38.8
N#Cc1cccc(C=CCc2ccccc2)c1 + hydrogen chloride, Cl → N#Cc1cccc(C(Cl)CCc2ccccc2)c1: -12.7
C=CCC(C)CN(C)C + 1,3-butadiene, C=CC=C → CC(CC1CC=CCC1)CN(C)C: -38.9
C=CCC(C)CN(C)C + bromine, BrBr → CC(CC(Br)CBr)CN(C)C: -29.9
COC(=O)c1ncnnc1CC(=O)C1SCCC1(Cl)OC + chlorine, ClCl → COC(=O)c1ncnnc1CC(=O)C1(Cl)SCCC1(Cl)OC + hydrogen chloride, Cl: -23.2
COC(=O)c1ncnnc1CC(=O)C1SCCC1(Cl)OC + hydrogen, [H][H] → COC(=O)c1ncnnc1CC(O)C1SCCC1(Cl)OC: -14.9
COC(=O)c1c[nH]c2cc(S(C)(=O)=O)ccc12 + methane, C → methyl formate, COC=O + Cc1c[nH]c2cc(S(C)(=O)=O)ccc12: 11.3
COC(=O)c1c[nH]c2cc(S(C)(=O)=O)ccc12 + chlorine, ClCl → CS(=O)(=O)c1ccc2c(C(=O)OCCl)c[nH]c2c1 + hydrogen chloride, Cl: -28.4
SCOCCc1ccccc1 + chlorine, ClCl → SCOC(Cl)Cc1ccccc1 + hydrogen chloride, Cl: -34.2
SCOCCc1ccccc1 + nitric acid, O[N+](=O)[O-] → O=[N+]([O-])c1ccc(CCOCS)cc1 + water, O: -30.2
O=CC1CC(F)CO1 + chlorine, ClCl → O=CC1CC(F)(Cl)CO1 + hydrogen chloride, Cl: -29.7
O=CC1CC(F)CO1 + hydrogen, [H][H] → OCC1CC(F)CO1: -21.0
COC(=O)NC[N+](=O)[O-] + water, O → methanol, CO + O=C(O)NC[N+](=O)[O-]: 4.9
COC(=O)NC[N+](=O)[O-] + water, O → COC(=O)O + NC[N+](=O)[O-]: 6.7